**Computed bond dissociation enthalpies (isolated molecules, 298.15 K, from a machine-learned potential, ±0.5 kcal/mol)**

NC(Cl)C(=O)OCBr

bond: radicals formed; bond dissociation enthalpy (kcal/mol)
C-N: [NH2] + O=C([CH]Cl)OCBr; 83.1
C-Cl: N[CH]C(=O)OCBr + [Cl]; 64.7
C-C: N[CH]Cl + O=[C]OCBr; 87.3
C-O: NC(Cl)[C]=O + [O]CBr; 97.1
C-O: NC(Cl)C([O])=O + [CH2]Br; 89.2
C-Br: [CH2]OC(=O)C(N)Cl + [Br]; 67.8
N-H: [NH]C(Cl)C(=O)OCBr + [H]; 106.7
C-H: N[C](Cl)C(=O)OCBr + [H]; 83.2
C-H: NC(Cl)C(=O)O[CH]Br + [H]; 99.8

NC(Cl)C(=O)OCC(=O)O

C-N: [NH2] + O=C(O)COC(=O)[CH]Cl; 83.4
C-Cl: N[CH]C(=O)OCC(=O)O + [Cl]; 65.9
C-C: N[CH]Cl + O=[C]OCC(=O)O; 88.1
C-O: NC(Cl)[C]=O + [O]CC(=O)O; 101.8
C-O: NC(Cl)C([O])=O + [CH2]C(=O)O; 85.5
C-C: [CH2]OC(=O)C(N)Cl + O=[C]O; 89.7
C-O: NC(Cl)C(=O)OC[C]=O + [OH]; 109.3
N-H: [NH]C(Cl)C(=O)OCC(=O)O + [H]; 106.3
C-H: N[C](Cl)C(=O)OCC(=O)O + [H]; 84.0
C-H: NC(Cl)C(=O)O[CH]C(=O)O + [H]; 94.1
O-H: NC(Cl)C(=O)OCC([O])=O + [H]; 111.8

NC(Cl)C(=O)OCC1CC1

C-N: [NH2] + O=C([CH]Cl)OCC1CC1; 84.0
C-Cl: N[CH]C(=O)OCC1CC1 + [Cl]; 67.3
C-C: N[CH]Cl + O=[C]OCC1CC1; 86.8
C-O: NC(Cl)[C]=O + [O]CC1CC1; 101.7
C-O: NC(Cl)C([O])=O + [CH2]C1CC1; 90.8
C-C: [CH2]OC(=O)C(N)Cl + [CH]1CC1; 99.8
N-H: [NH]C(Cl)C(=O)OCC1CC1 + [H]; 106.2
C-H: N[C](Cl)C(=O)OCC1CC1 + [H]; 86.2
C-H: NC(Cl)C(=O)O[CH]C1CC1 + [H]; 97.6
C-H: NC(Cl)C(=O)OC[C]1CC1 + [H]; 107.7
C-H: NC(Cl)C(=O)OCC1[CH]C1 + [H]; 109.3

NC(Cl)C(=O)OCC=O

C-N: [NH2] + O=CCOC(=O)[CH]Cl; 83.4
C-Cl: N[CH]C(=O)OCC=O + [Cl]; 65.6
C-C: N[CH]Cl + O=[C]OCC=O; 88.1
C-O: NC(Cl)[C]=O + [O]CC=O; 100.8
C-O: NC(Cl)C([O])=O + [CH2]C=O; 82.7
C-C: [CH2]OC(=O)C(N)Cl + [CH]=O; 80.9
N-H: [NH]C(Cl)C(=O)OCC=O + [H]; 106.3
C-H: N[C](Cl)C(=O)OCC=O + [H]; 84.2
C-H: NC(Cl)C(=O)O[CH]C=O + [H]; 89.3
C-H: NC(Cl)C(=O)OC[C]=O + [H]; 89.6